One bond to hydrogen stretched or pressed: calculated positions (pm) and forces (nN, ±0.014); atoms in the order of the SMILES, hydrogens last

molecule                          bond    relaxed length (pm)  length (pm)  force on H, away from its neighbour (nN)  energy above the relaxed shape (zJ)
CC(C)(C)C(=N)CCCl                 C3–H13  109.1                141.8        -7.138                                    159
CC(=O)OCOC(=O)/C=C/OC(F)(F)F      C9–H21  107.9                99.2         6.329                                     25
COC(=O)[C@](O)(Cc1ccc(Cl)cc1)OC   C1–H17  108.6                100.0        6.037                                     24
CO[C@H]1C(=O)NC(=O)[C@H]1NC(C)=O  C1–H14  108.5                141.1        -7.396                                    163

**CC(C)(C)C(=N)CCCl**

23
positions, forces
C 224.9 25.8 -25.0 0.040 -0.053 0.008
C 84.1 27.2 33.6 0.493 0.252 0.407
C 46.0 171.6 67.6 3.966 2.070 3.437
C 83.3 -57.1 161.8 0.001 -0.023 -0.012
C -17.4 -31.8 -64.3 -0.097 0.082 -0.099
N 10.8 -96.6 -170.5 0.022 0.026 0.088
C -163.6 -12.2 -31.8 -0.011 -0.041 0.037
C -253.5 -99.6 -116.4 -0.022 -0.006 -0.015
Cl -424.6 -73.0 -70.5 0.014 0.006 0.002
H 260.1 -75.7 -44.2 -0.023 -0.016 -0.012
H 230.2 82.7 -117.8 -0.001 0.011 -0.019
H 293.9 71.0 46.2 -0.040 0.000 -0.009
H 143.4 227.4 154.2 -4.944 -2.759 -4.347
H -50.3 177.3 118.0 0.283 0.184 0.344
H 41.3 233.1 -22.4 0.362 0.223 0.245
H -14.1 -55.8 210.5 -0.010 0.002 0.020
H 156.2 -17.1 232.3 -0.017 0.014 -0.039
H 109.5 -160.7 140.4 -0.006 -0.006 -0.018
H 111.4 -102.4 -184.3 -0.007 0.004 -0.008
H -189.8 92.6 -47.7 -0.013 0.016 -0.002
H -182.0 -32.2 73.9 -0.001 -0.001 -0.016
H -244.6 -76.4 -221.9 0.003 -0.007 0.011
H -232.6 -205.0 -101.8 0.007 0.024 -0.002

**CC(=O)OCOC(=O)/C=C/OC(F)(F)F**

22
positions, forces
C 52.5 -333.2 -184.4 -0.001 0.009 -0.052
C -32.8 -261.9 -84.3 -0.036 0.010 -0.025
O -143.9 -220.3 -102.5 0.025 -0.002 0.010
O 33.3 -249.5 34.2 0.024 -0.017 -0.014
C -36.1 -179.1 134.6 -0.049 0.047 0.017
O -26.1 -40.0 112.6 0.004 -0.040 0.012
C 87.7 18.8 158.6 -0.112 -0.061 -0.056
O 171.7 -39.0 222.4 0.001 0.046 -0.008
C 95.4 160.6 121.8 -4.747 -3.113 -2.082
C 3.7 217.8 44.2 -0.134 -0.062 -0.068
O 16.7 350.4 11.5 0.022 -0.036 0.037
C -78.9 400.0 -70.8 -0.024 0.025 -0.058
F -51.1 526.6 -92.5 0.004 -0.008 0.012
F -82.1 335.7 -187.2 0.014 -0.003 0.001
F -200.2 390.7 -17.2 -0.006 -0.004 0.030
H -3.1 -346.0 -276.6 0.025 0.005 0.048
H 142.6 -275.0 -202.6 -0.018 -0.016 0.003
H 83.1 -429.6 -144.5 0.002 -0.006 0.002
H 11.2 -206.2 228.2 0.005 -0.007 0.009
H -142.0 -201.8 131.2 0.018 -0.002 -0.001
H 173.6 211.1 156.1 4.988 3.220 2.194
H -82.1 165.7 4.4 -0.008 0.016 -0.014

**COC(=O)[C@](O)(Cc1ccc(Cl)cc1)OC**

29
positions, forces
C 209.0 -184.6 -172.5 -5.016 -2.150 1.782
O 114.1 -77.5 -161.4 -0.162 0.059 -0.009
C 148.6 17.9 -76.3 0.011 -0.019 -0.009
O 251.0 20.1 -12.6 0.029 0.004 0.011
C 44.3 129.9 -67.2 0.046 -0.026 0.000
O 78.4 212.4 39.5 -0.038 0.007 -0.015
C -97.1 76.4 -43.7 -0.051 0.027 0.010
C -104.7 -22.4 69.6 0.004 -0.032 0.048
C -96.6 19.5 202.5 0.004 -0.018 -0.055
C -101.4 -72.2 306.8 -0.008 -0.012 -0.014
C -115.0 -207.3 277.7 0.017 0.032 0.052
Cl -121.3 -322.1 407.3 -0.002 0.009 -0.010
C -123.9 -251.7 146.7 -0.005 -0.044 -0.031
C -118.5 -158.7 43.5 -0.001 0.047 0.009
O 57.1 195.2 -191.3 -0.011 0.007 0.036
C -24.4 310.5 -205.8 -0.008 0.019 -0.021
H 297.5 -149.2 -202.6 5.330 2.187 -1.804
H 167.7 -252.5 -246.1 -0.100 -0.049 0.048
H 220.2 -233.9 -76.2 -0.091 -0.039 -0.019
H 172.4 198.1 56.3 0.027 0.001 -0.003
H -131.5 30.4 -136.1 0.001 0.001 -0.015
H -160.6 162.4 -22.2 0.009 -0.010 -0.003
H -85.3 124.7 224.3 0.004 0.004 0.009
H -94.8 -39.6 409.5 -0.008 0.000 0.006
H -135.2 -357.1 126.2 0.003 0.015 -0.005
H -125.2 -192.7 -59.0 0.004 -0.009 -0.001
H 9.6 359.9 -296.3 -0.006 0.002 0.017
H -129.5 283.6 -217.5 0.019 0.012 0.004
H -12.6 377.7 -120.9 -0.004 -0.024 -0.016

**CO[C@H]1C(=O)NC(=O)[C@H]1NC(C)=O**

23
positions, forces
C 20.7 212.2 -166.3 -4.085 4.199 1.191
O 13.0 128.7 -51.4 -0.315 0.594 -0.182
C 98.2 17.5 -59.7 0.121 -0.070 -0.093
C 238.7 62.0 -17.1 -0.007 -0.010 0.009
O 321.0 119.8 -83.1 -0.002 0.016 -0.014
N 251.2 31.0 117.7 -0.006 0.004 -0.005
C 143.0 -37.3 169.5 0.015 -0.015 0.060
O 120.3 -57.6 285.9 0.007 0.008 -0.062
C 59.7 -82.1 50.4 -0.068 -0.004 0.025
N -78.5 -89.6 85.1 0.026 0.004 -0.016
C -169.4 -128.0 -8.0 -0.047 0.003 -0.016
C -313.3 -128.0 36.0 0.008 -0.014 -0.034
O -134.7 -159.7 -120.6 0.013 -0.001 0.011
H -73.2 315.6 -146.6 4.935 -5.401 -1.085
H 120.5 254.5 -178.1 -0.256 0.392 0.136
H -5.6 155.3 -255.7 -0.375 0.275 0.057
H 97.4 -26.7 -159.2 0.010 -0.018 -0.021
H 326.7 65.1 175.0 0.012 0.007 0.005
H 97.0 -180.4 19.8 0.001 0.012 -0.003
H -105.8 -63.3 178.1 -0.002 0.002 0.004
H -356.8 -224.7 12.2 0.005 0.015 0.004
H -366.6 -52.3 -21.3 0.011 -0.006 0.015
H -325.3 -107.6 142.1 -0.002 0.005 0.010